Conformers of CP(C)/N=C\C=C/C1CC1, computed (isolated molecules, atoms numbered as in the SMILES, hydrogens last, from a machine-learned potential, ±0.4 kJ/mol)

conformer: shape | relative energy (kJ/mol)
1: C1-P2-N4-C5 174°; N4-C5-C6-C7 -171°; C6-C7-C8-C9 147° | 0.0
2: C1-P2-N4-C5 175°; N4-C5-C6-C7 -174°; C6-C7-C8-C9 -143° | 0.1
3: C1-P2-N4-C5 -175°; N4-C5-C6-C7 172°; C6-C7-C8-C9 -119° | 9.7